Calculated bond strengths (gas phase, 298.15 K, ±2 kJ/mol)

COC(=O)C1CCC(OC(F)(F)F)CC1

bond	radicals formed	bond dissociation enthalpy (kJ/mol)
C-O	[CH3] + [O]C(=O)C1CCC(OC(F)(F)F)CC1	367
C-O	C[O] + O=[C]C1CCC(OC(F)(F)F)CC1	421
C-C	CO[C]=O + FC(F)(F)OC1CC[CH]CC1	388
C-O	COC(=O)C1CC[CH]CC1 + [O]C(F)(F)F	422
C-O	COC(=O)C1CCC([O])CC1 + F[C](F)F	443
C-F	COC(=O)C1CCC(O[C](F)F)CC1 + [F]	536
C-H	[CH2]OC(=O)C1CCC(OC(F)(F)F)CC1 + [H]	416
C-H	COC(=O)[C]1CCC(OC(F)(F)F)CC1 + [H]	383
C-H	COC(=O)C1[CH]CC(OC(F)(F)F)CC1 + [H]	418
C-H	COC(=O)C1C[CH]C(OC(F)(F)F)CC1 + [H]	421
C-H	COC(=O)C1CC[C](OC(F)(F)F)CC1 + [H]	415

[SiH3]CO[SiH2]c1ccc(Cl)cc1

bond	radicals formed	bond dissociation enthalpy (kJ/mol)
C-Si	[SiH3] + [CH2]O[SiH2]c1ccc(Cl)cc1	332
C-O	[CH2][SiH3] + [O][SiH2]c1ccc(Cl)cc1	374
O-Si	[O]C[SiH3] + [SiH2]c1ccc(Cl)cc1	444
C-Si	[SiH2]OC[SiH3] + Clc1cc[c]cc1	430
C-Cl	[SiH3]CO[SiH2]c1cc[c]cc1 + [Cl]	405
Si-H	[SiH2]CO[SiH2]c1ccc(Cl)cc1 + [H]	388
C-H	[SiH3][CH]O[SiH2]c1ccc(Cl)cc1 + [H]	382
Si-H	[SiH3]CO[SiH]c1ccc(Cl)cc1 + [H]	391
C-H	[SiH3]CO[SiH2]c1[c]cc(Cl)cc1 + [H]	467
C-H	[SiH3]CO[SiH2]c1c[c]c(Cl)cc1 + [H]	478

C=CCC(O)C[N+](=O)[O-]

bond	radicals formed	bond dissociation enthalpy (kJ/mol)
C-C	[CH]=C + [CH2]C(O)C[N+](=O)[O-]	426
C-C	[CH2]C=C + O=[N+]([O-])C[CH]O	299
C-O	C=CC[CH]C[N+](=O)[O-] + [OH]	403
C-C	C=CC[CH]O + [CH2][N+](=O)[O-]	366
C-H	[CH]=CCC(O)C[N+](=O)[O-] + [H]	465
C-H	C=[C]CC(O)C[N+](=O)[O-] + [H]	453
C-H	C=C[CH]C(O)C[N+](=O)[O-] + [H]	363
C-H	C=CC[C](O)C[N+](=O)[O-] + [H]	390
O-H	C=CCC([O])C[N+](=O)[O-] + [H]	453
C-H	C=CCC(O)[CH][N+](=O)[O-] + [H]	412
C-N	[CH2]C(O)CC=C + O=[N+][O-]	262

C=CC(C)CC(C=C)C(=O)O

bond	radicals formed	bond dissociation enthalpy (kJ/mol)
C-C	[CH]=C + C=CC(C[CH]C)C(=O)O	417
C-C	C=C[CH]CC(C=C)C(=O)O + [CH3]	315
C-C	C=C[CH]C + [CH2]C(C=C)C(=O)O	315
C-C	[CH2]C(C)C=C + C=C[CH]C(=O)O	298
C-C	C=CC(C)C[CH]C(=O)O + [CH]=C	390
C-C	C=C[CH]CC(C)C=C + O=[C]O	324
C-O	C=CC(C)CC([C]=O)C=C + [OH]	455
C-H	[CH]=CC(C)CC(C=C)C(=O)O + [H]	466
C-H	C=[C]C(C)CC(C=C)C(=O)O + [H]	452
C-H	C=C[C](C)CC(C=C)C(=O)O + [H]	350
C-H	[CH2]C(C=C)CC(C=C)C(=O)O + [H]	427
C-H	C=CC(C)[CH]C(C=C)C(=O)O + [H]	421
C-H	C=C[C](CC(C)C=C)C(=O)O + [H]	336
C-H	C=[C]C(CC(C)C=C)C(=O)O + [H]	457
C-H	[CH]=CC(CC(C)C=C)C(=O)O + [H]	467
O-H	C=CC(C)CC(C=C)C([O])=O + [H]	457

CCCC(O)(C#N)C(=O)OC

bond	radicals formed	bond dissociation enthalpy (kJ/mol)
C-C	[CH3] + [CH2]CC(O)(C#N)C(=O)OC	375
C-C	[CH2]C + [CH2]C(O)(C#N)C(=O)OC	385
C-C	[CH2]CC + COC(=O)[C](O)C#N	301
C-O	CCC[C](C#N)C(=O)OC + [OH]	342
C-C	CCC[C](O)C(=O)OC + [C]#N	411
C-C	CCC[C](O)C#N + CO[C]=O	327
C-O	CCCC(O)([C]=O)C#N + C[O]	430
C-O	CCCC(O)(C#N)C([O])=O + [CH3]	387
C-H	[CH2]CCC(O)(C#N)C(=O)OC + [H]	426
C-H	C[CH]CC(O)(C#N)C(=O)OC + [H]	413
C-H	CC[CH]C(O)(C#N)C(=O)OC + [H]	425
O-H	CCCC([O])(C#N)C(=O)OC + [H]	467
C-H	[CH2]OC(=O)C(O)(C#N)CCC + [H]	421

O=C(O)c1csc(Br)n1

bond	radicals formed	bond dissociation enthalpy (kJ/mol)
C-O	O=[C]c1csc(Br)n1 + [OH]	463
C-C	O=[C]O + Brc1n[c]cs1	450
C-Br	O=C(O)c1cs[c]n1 + [Br]	331
O-H	[O]C(=O)c1csc(Br)n1 + [H]	466
C-H	O=C(O)c1[c]sc(Br)n1 + [H]	505

C=CCCC(C=C)C1CC1

bond	radicals formed	bond dissociation enthalpy (kJ/mol)
C-C	[CH]=C + [CH2]CC(C=C)C1CC1	421
C-C	[CH2]C=C + [CH2]C(C=C)C1CC1	317
C-C	[CH2]CC=C + C=C[CH]C1CC1	308
C-C	C=CCC[CH]C1CC1 + [CH]=C	410
C-C	C=C[CH]CCC=C + [CH]1CC1	354
C-H	[CH]=CCCC(C=C)C1CC1 + [H]	466
C-H	C=[C]CCC(C=C)C1CC1 + [H]	450
C-H	C=C[CH]CC(C=C)C1CC1 + [H]	358
C-H	C=CC[CH]C(C=C)C1CC1 + [H]	418
C-H	C=CCC[C](C=C)C1CC1 + [H]	352
C-H	C=[C]C(CCC=C)C1CC1 + [H]	451
C-H	[CH]=CC(CCC=C)C1CC1 + [H]	465
C-H	C=CCCC(C=C)[C]1CC1 + [H]	446
C-H	C=CCCC(C=C)C1[CH]C1 + [H]	455